Reaction energies (calculated, isolated molecules, 298.15 K, ±3 kJ/mol)

{"reaction": "CCc1ccc(C(=O)O)cn1 + ClCl (chlorine) -> CCc1cc(Cl)c(C(=O)O)cn1 + Cl (hydrogen chloride)", "reaction_enthalpy_kj_per_mol": -102, "gibbs_energy_of_reaction_kj_per_mol": -100}
{"reaction": "CCc1ccc(C(=O)O)cn1 + C (methane) -> CCc1ccc(C)cn1 + O=CO (formic acid)", "reaction_enthalpy_kj_per_mol": 41, "gibbs_energy_of_reaction_kj_per_mol": 29}
{"reaction": "CCc1ccc(C(=O)O)cn1 + CN (methylamine) -> CCc1ccc(C(=O)NC)cn1 + O (water)", "reaction_enthalpy_kj_per_mol": -25, "gibbs_energy_of_reaction_kj_per_mol": -22}
{"reaction": "CCc1ccc(C(=O)O)cn1 + ClCl (chlorine) -> CC(Cl)c1ccc(C(=O)O)cn1 + Cl (hydrogen chloride)", "reaction_enthalpy_kj_per_mol": -123, "gibbs_energy_of_reaction_kj_per_mol": -120}
{"reaction": "CCc1ccc(C(=O)O)cn1 + ClCl (chlorine) -> O=C(O)c1ccc(CCCl)nc1 + Cl (hydrogen chloride)", "reaction_enthalpy_kj_per_mol": -121, "gibbs_energy_of_reaction_kj_per_mol": -117}
{"reaction": "CCc1ccc(C(=O)O)cn1 + O[N+](=O)[O-] (nitric acid) -> CCc1cc([N+](=O)[O-])c(C(=O)O)cn1 + O (water)", "reaction_enthalpy_kj_per_mol": -88, "gibbs_energy_of_reaction_kj_per_mol": -82}
{"reaction": "CCc1ccc(C(=O)O)cn1 + O[N+](=O)[O-] (nitric acid) -> CCc1ncc(C(=O)O)cc1[N+](=O)[O-] + O (water)", "reaction_enthalpy_kj_per_mol": -105, "gibbs_energy_of_reaction_kj_per_mol": -98}
{"reaction": "CCc1ccc(C(=O)O)cn1 + CO (methanol) -> CCc1ccc(C(=O)OC)cn1 + O (water)", "reaction_enthalpy_kj_per_mol": -21, "gibbs_energy_of_reaction_kj_per_mol": -16}
{"reaction": "CCc1ccc(C(=O)O)nc1 + CO (methanol) -> CCc1ccc(C(=O)OC)nc1 + O (water)", "reaction_enthalpy_kj_per_mol": -6, "gibbs_energy_of_reaction_kj_per_mol": -2}
{"reaction": "CCc1ccc(C(=O)O)nc1 + ClCl (chlorine) -> CC(Cl)c1ccc(C(=O)O)nc1 + Cl (hydrogen chloride)", "reaction_enthalpy_kj_per_mol": -121, "gibbs_energy_of_reaction_kj_per_mol": -117}
{"reaction": "CCc1ccc(C(=O)O)nc1 + O[N+](=O)[O-] (nitric acid) -> CCc1ccc(C(=O)O)nc1[N+](=O)[O-] + O (water)", "reaction_enthalpy_kj_per_mol": -107, "gibbs_energy_of_reaction_kj_per_mol": -100}
{"reaction": "CCc1ccc(C(=O)O)nc1 + ClCl (chlorine) -> CCc1ccc(C(=O)O)nc1Cl + Cl (hydrogen chloride)", "reaction_enthalpy_kj_per_mol": -126, "gibbs_energy_of_reaction_kj_per_mol": -123}
{"reaction": "CCc1ccc(C(=O)O)nc1 + O[N+](=O)[O-] (nitric acid) -> CCc1cnc(C(=O)O)c([N+](=O)[O-])c1 + O (water)", "reaction_enthalpy_kj_per_mol": -81, "gibbs_energy_of_reaction_kj_per_mol": -76}
{"reaction": "CCc1ccc(C(=O)O)nc1 -> CCc1cccnc1 (3-ethylpyridine) + O=C=O (carbon dioxide)", "reaction_enthalpy_kj_per_mol": -9, "gibbs_energy_of_reaction_kj_per_mol": -55}
{"reaction": "CCc1ccc(C(=O)O)nc1 + ClCl (chlorine) -> CCc1cnc(C(=O)O)c(Cl)c1 + Cl (hydrogen chloride)", "reaction_enthalpy_kj_per_mol": -98, "gibbs_energy_of_reaction_kj_per_mol": -95}
{"reaction": "CCc1ccc(C(=O)O)nc1 + CN (methylamine) -> CCc1ccc(C(=O)NC)nc1 + O (water)", "reaction_enthalpy_kj_per_mol": -38, "gibbs_energy_of_reaction_kj_per_mol": -37}